Electron affinities of radicals, computed (isolated molecules, 298.15 K, machine-learned potential, ±0.5 kcal/mol)

| radical | anion | electron affinity (kcal/mol) |
| --- | --- | --- |
| COCN(CO)C([O])=O | COCN(CO)C(=O)[O-] | 90.0 |